Computed conformers (isolated molecules, atoms numbered as in the SMILES, hydrogens last, from a machine-learned potential, ±0.1 kcal/mol):

CSc1ccnc(C(=O)OC(=O)O)c1[C@H](O)C1CCCCC1:

conformer: shape | relative energy (kcal/mol)
- 1: C1-S2-C3-C4 -7°; N6-C7-C8-O9 79°; C7-C8-O10-C11 -176°; C8-O10-C11-O12 173°; O10-C11-O13-H28 1°; hydrogen bond O13-H···O9 1.66 Å | 0.00
- 2: C1-S2-C3-C4 -72°; N6-C7-C8-O9 -138°; C7-C8-O10-C11 37°; C8-O10-C11-O12 28°; O10-C11-O13-H28 7°; C15 on C17 axial | 0.41
- 3: C1-S2-C3-C4 -6°; N6-C7-C8-O9 -108°; C7-C8-O10-C11 -179°; C8-O10-C11-O12 -178°; O10-C11-O13-H28 1°; hydrogen bond O13-H···O9 1.65 Å | 1.29
- 4: C1-S2-C3-C4 0°; N6-C7-C8-O9 129°; C7-C8-O10-C11 -157°; C8-O10-C11-O12 39°; O10-C11-O13-H28 -175°; hydrogen bond O16-H···O9 1.93 Å | 1.65
- 5: C1-S2-C3-C4 -64°; N6-C7-C8-O9 141°; C7-C8-O10-C11 -41°; C8-O10-C11-O12 -23°; O10-C11-O13-H28 176°; C15 on C17 axial | 2.09

C=CC[C@H](Cl)CCO:

- 1: C1-C2-C3-C4 119°; C2-C3-C4-Cl5 66°; C3-C4-C6-C7 -172°; C4-C6-C7-O8 62°; C6-C7-O8-H19 -172° | 0.00
- 2: C1-C2-C3-C4 -120°; C2-C3-C4-Cl5 -171°; C3-C4-C6-C7 -170°; C4-C6-C7-O8 62°; C6-C7-O8-H19 70° | 0.65

OCCC(=S)CC1CCC1:

- 1: H11-O1-C2-C3 -70°; O1-C2-C3-C4 70°; C2-C3-C4-S5 -8°; C3-C4-C6-C7 -81°; C4-C6-C7-C8 -172° | 0.00
- 2: H11-O1-C2-C3 72°; O1-C2-C3-C4 -67°; C2-C3-C4-S5 -4°; C3-C4-C6-C7 -93°; C4-C6-C7-C8 177° | 0.09
- 3: H11-O1-C2-C3 72°; O1-C2-C3-C4 -68°; C2-C3-C4-S5 -1°; C3-C4-C6-C7 -90°; C4-C6-C7-C8 177° | 0.10
- 4: H11-O1-C2-C3 -175°; O1-C2-C3-C4 63°; C2-C3-C4-S5 80°; C3-C4-C6-C7 -76°; C4-C6-C7-C8 -67° | 2.02
- 5: H11-O1-C2-C3 -42°; O1-C2-C3-C4 72°; C2-C3-C4-S5 -88°; C3-C4-C6-C7 90°; C4-C6-C7-C8 -71° | 2.03